Electron affinities of radicals (calculated, gas phase, 298.15 K, ±0.03 eV)

{"radical": "CSC1CC[C](C=O)S1", "anion": "CSC1CC[C-](C=O)S1", "electron_affinity_ev": 1.775}
{"radical": "CSC1CC(S)C[C]1C#N", "anion": "CSC1CC(S)C[C-]1C#N", "electron_affinity_ev": 1.837}
{"radical": "CSC1CCC([C](CCOc2ccc(O)cc2)C(=O)O)C1", "anion": "CSC1CCC([C-](CCOc2ccc(O)cc2)C(=O)O)C1", "electron_affinity_ev": 1.962}
{"radical": "CSC1C[C](S(N)(=O)=O)c2ccccc21", "anion": "CSC1C[C-](S(N)(=O)=O)c2ccccc21", "electron_affinity_ev": 2.166}
{"radical": "CSC1CCC(C(CCOc2ccc([O])cc2)C(=O)O)C1", "anion": "CSC1CCC(C(CCOc2ccc([O-])cc2)C(=O)O)C1", "electron_affinity_ev": 2.216}
{"radical": "CSC1CC([S])CC1C#N", "anion": "CSC1CC([S-])CC1C#N", "electron_affinity_ev": 2.803}
{"radical": "CSC1CC(S([NH])(=O)=O)c2ccccc21", "anion": "CSC1CC(S([NH-])(=O)=O)c2ccccc21", "electron_affinity_ev": 3.565}
{"radical": "CSC1CCC(C(CCOc2ccc(O)cc2)C([O])=O)C1", "anion": "CSC1CCC(C(CCOc2ccc(O)cc2)C(=O)[O-])C1", "electron_affinity_ev": 3.871}